## Enthalpies of isomers (calculated, isolated molecules, 298.15 K)

### C6H10O4 (±0.8 kJ/mol)

isomer	ΔH relative to the lowest isomer listed (kJ/mol)
CC(=O)OCO/C=C\CO	4.7
CC(=O)OCO/C=C/CO	0.0

### C8H6F2O (±2 kJ/mol)

isomer	ΔH relative to the lowest isomer listed (kJ/mol)
C#C/C(=C\C=C)C(=O)C(F)F	318.5
CC#Cc1ccc(C(F)F)o1	245.3
O=C(F)Cc1ccc(F)cc1	0.0

### C10H14OS (±0.9 kJ/mol)

isomer	ΔH relative to the lowest isomer listed (kJ/mol)
C=CC[C@H](C=C)S/C=C/[C@H]1CO1	4.1
C=CC[C@H](C=C)S/C=C/[C@@H]1CO1	3.8
C=CC[C@H](C=C)S/C=C\[C@H]1CO1	2.6
C=CC[C@H](C=C)S/C=C\[C@@H]1CO1	0.0

### C12H14N2O2 (±1.1 kJ/mol)

isomer	ΔH relative to the lowest isomer listed (kJ/mol)
COc1ccc(/N=C\C=C/NC(C)=O)cc1	33.2
COc1ccc(/N=C\C=C\NC(C)=O)cc1	29.9
COc1ccc(/N=C/C=C/NC(C)=O)cc1	18.9
COc1ccc(/N=C/C=C\NC(C)=O)cc1	0.0

### C15H24F2OS (±1.2 kJ/mol)

isomer	ΔH relative to the lowest isomer listed (kJ/mol)
O=C[C@H]1CCCCC[C@]1(C[C@@H]1CCCSC1)C(F)F	7.7
O=C[C@H]1CCCCC[C@@]1(C[C@H]1CCCSC1)C(F)F	2.1
O=C[C@H]1CCCCC[C@@]1(C[C@@H]1CCCSC1)C(F)F	0.0
O=C[C@H]1CCCCC[C@]1(C[C@H]1CCCSC1)C(F)F	0.0

### C11H11NO2 (±1 kJ/mol)

isomer	ΔH relative to the lowest isomer listed (kJ/mol)
C=C(/C=C\c1ccncc1)OC(C)=O	9.3
C=C(/C=C/c1ccncc1)OC(C)=O	0.0